**Computed reaction enthalpies from bond strengths (gas phase, 298.15 K, bond dissociation enthalpies in kJ/mol, machine-learned potential, ±2 kJ/mol)**

Sc1ncc(Br)s1 + hydrogen chloride (Cl) → Sc1ncc(Cl)s1 + hydrogen bromide (Br)
Broken: C-Br in Sc1ncc(Br)s1 349.9, Cl-H in hydrogen chloride (Cl) 431.1
Formed: C-Cl in Sc1ncc(Cl)s1 408.3, Br-H in hydrogen bromide (Br) 364.7
ΔH = 781.0 - 773.0 = 8.0 kJ/mol

Oc1cc(C2CC2)on1 + chlorine (ClCl) → hydrogen chloride (Cl) + Oc1cc(C2CC2Cl)on1
Broken: H-C in Oc1cc(C2CC2)on1 455.2, Cl-Cl in chlorine (ClCl) 242.0
Formed: H-Cl in hydrogen chloride (Cl) 431.1, C-Cl in Oc1cc(C2CC2Cl)on1 384.3
ΔH = 697.2 - 815.4 = -118.2 kJ/mol